**Computed reaction thermochemistry (gas phase, 298.15 K, from a machine-learned potential, ±0.6 kcal/mol)**

reaction: type, heat of reaction (kcal/mol)
- C=CC(=O)CC + hydrogen chloride (Cl) = CCC(=O)C(C)Cl: addition of hydrogen chloride to the C=C bond, -14.3
- COC(=O)CC(=O)OCNC(C)=O + water (O) = CC(=O)NCOC(=O)CC(=O)O + methanol (CO): hydrolysis of the C(=O)-O bond, 5.4